Vibrations (computed, gas phase, harmonic)

NS(=O)(=O)[C@H](n1ccnc1)[C@@]1(C(F)F)CN1, C7H10F2N4O2S

Frequencies (harmonic, cm-1): 43, 51, 62, 70, 71, 135, 152, 196, 210, 272, 285, 291, 303, 331, 337, 380, 421, 464, 488, 510, 547, 601, 635, 669, 691, 736, 782, 792, 824, 832, 879, 907, 914, 931, 970, 977, 1029, 1044, 1074, 1095, 1100, 1130, 1132, 1157, 1176, 1190, 1241, 1246, 1264, 1298, 1322, 1340, 1376, 1398, 1408, 1409, 1426, 1446, 1526, 1530, 1550, 1585, 3110, 3110, 3156, 3254, 3263, 3271, 3286, 3502, 3550, 3672
Zero-point energy: 505 kJ/mol
Entropy at 298.15 K (vibrations below 60 cm^-1 counted as 60): 516.5 J/(mol K)
Rotational constants (GHz): 0.589, 0.506, 0.348

O=C[C@]12CNN[C@H]1CCC[C@H]2C(=O)Cc1cccc(C(F)(F)F)c1, C17H19F3N2O2

Frequencies (harmonic, cm-1): 0, 8, 13, 42, 48, 80, 92, 105, 124, 136, 166, 182, 199, 205, 254, 267, 274, 312, 324, 329, 338, 353, 378, 420, 424, 450, 463, 491, 516, 538, 560, 588, 606, 626, 668, 701, 713, 735, 748, 770, 782, 817, 828, 852, 862, 891, 899, 910, 917, 929, 936, 942, 950, 977, 998, 1002, 1004, 1019, 1032, 1057, 1081, 1090, 1097, 1109, 1113, 1126, 1141, 1177, 1181, 1184, 1189, 1199, 1205, 1207, 1230, 1240, 1273, 1300, 1302, 1320, 1333, 1344, 1346, 1351, 1359, 1367, 1371, 1384, 1396, 1406, 1422, 1429, 1461, 1488, 1489, 1495, 1502, 1509, 1523, 1531, 1646, 1667, 1762, 1776, 2933, 3024, 3029, 3033, 3037, 3038, 3048, 3072, 3079, 3082, 3087, 3097, 3116, 3180, 3192, 3199, 3214, 3510, 3542
Zero-point energy: 906 kJ/mol
Entropy at 298.15 K (vibrations below 60 cm^-1 counted as 60): 634.5 J/(mol K)
Rotational constants (GHz): 0.554, 0.100, 0.093

O=C[C@]12CNN[C@@H]1CCC[C@H]2C(=O)Cc1cccc(C(F)(F)F)c1, C17H19F3N2O2

Frequencies (harmonic, cm-1): 11, 15, 21, 26, 63, 85, 102, 118, 131, 151, 166, 170, 200, 224, 258, 264, 292, 312, 326, 330, 336, 349, 378, 417, 442, 456, 468, 495, 518, 529, 547, 587, 620, 641, 663, 675, 696, 715, 738, 761, 784, 820, 823, 836, 870, 886, 894, 910, 924, 938, 942, 945, 962, 971, 986, 1003, 1018, 1034, 1046, 1079, 1087, 1096, 1101, 1118, 1127, 1150, 1158, 1175, 1178, 1188, 1192, 1209, 1214, 1216, 1223, 1233, 1276, 1286, 1289, 1314, 1333, 1344, 1349, 1352, 1363, 1372, 1376, 1394, 1410, 1418, 1433, 1447, 1478, 1481, 1486, 1496, 1497, 1509, 1519, 1529, 1642, 1662, 1757, 1766, 2953, 3011, 3038, 3038, 3049, 3058, 3058, 3073, 3086, 3087, 3091, 3103, 3128, 3178, 3184, 3202, 3219, 3476, 3544
Zero-point energy: 908 kJ/mol
Entropy at 298.15 K (vibrations below 60 cm^-1 counted as 60): 627.1 J/(mol K)
Rotational constants (GHz): 0.420, 0.155, 0.145

O=C1NC(=O)[C@H](c2ccccc2)[C@@H]1B(O)O, C10H10BNO4

Frequencies (harmonic, cm-1): 27, 46, 65, 82, 121, 149, 162, 232, 258, 295, 362, 381, 408, 428, 501, 520, 546, 563, 610, 625, 633, 648, 676, 706, 722, 756, 762, 778, 808, 853, 880, 899, 936, 973, 986, 1006, 1018, 1031, 1044, 1062, 1105, 1117, 1171, 1174, 1206, 1213, 1216, 1224, 1260, 1301, 1343, 1361, 1373, 1382, 1392, 1459, 1490, 1534, 1635, 1653, 1777, 1838, 3013, 3113, 3160, 3181, 3190, 3199, 3210, 3622, 3698, 3852
Zero-point energy: 520 kJ/mol
Entropy at 298.15 K (vibrations below 60 cm^-1 counted as 60): 485.8 J/(mol K)
Rotational constants (GHz): 0.735, 0.489, 0.367

C=CC[C@H]1CC[C@H]1SC, C8H14S

Frequencies (harmonic, cm-1): 59, 73, 93, 122, 140, 170, 194, 264, 339, 368, 423, 469, 609, 635, 734, 744, 846, 886, 898, 929, 934, 956, 963, 975, 979, 1013, 1018, 1037, 1097, 1105, 1157, 1214, 1238, 1242, 1258, 1269, 1290, 1297, 1313, 1330, 1357, 1387, 1458, 1475, 1480, 1487, 1491, 1506, 1693, 3029, 3038, 3048, 3059, 3068, 3072, 3080, 3121, 3121, 3134, 3136, 3144, 3146, 3234
Zero-point energy: 529 kJ/mol
Entropy at 298.15 K (vibrations below 60 cm^-1 counted as 60): 427.7 J/(mol K)
Rotational constants (GHz): 2.169, 0.834, 0.690

Nc1ccc(O)o1, C4H5NO2

Frequencies (harmonic, cm-1): 118, 186, 221, 296, 343, 494, 614, 642, 651, 714, 754, 779, 802, 987, 998, 1018, 1132, 1191, 1282, 1287, 1332, 1436, 1631, 1690, 1709, 3263, 3285, 3531, 3640, 3829
Zero-point energy: 238 kJ/mol
Entropy at 298.15 K (vibrations below 60 cm^-1 counted as 60): 334.6 J/(mol K)
Rotational constants (GHz): 6.558, 2.243, 1.681